Bonds broken and formed, calculated (isolated molecules, 298.15 K, bond dissociation enthalpies in kJ/mol, machine-learned potential, ±2 kJ/mol)

C=C(C)COC(=O)OC + N (ammonia) → C=C(C)COC(=O)OCN + [H][H] (hydrogen)
Broken: C-H in C=C(C)COC(=O)OC 417.3, N-H in N (ammonia) 448.6
Formed: C-N in C=C(C)COC(=O)OCN 381.4, H-H in [H][H] (hydrogen) 435.4
ΔH = 865.9 - 816.8 = 49.1 kJ/mol

CCCOC(=O)OC + C (methane) → CCCOC(C)=O + CO (methanol)
Broken: C-O in CCCOC(=O)OC 427.7, C-H in C (methane) 438.0
Formed: C-C in CCCOC(C)=O 393.0, O-H in CO (methanol) 438.1
ΔH = 865.7 - 831.1 = 34.6 kJ/mol